Geometry and vibrations, calculated (isolated molecules, Å, at the energy minimum)

C(=C\c1nnn[nH]1)/c1ccccc1, C9H8N4:

21
C(=C\c1nnn[nH]1)/c1ccccc1 C9H8N4
H 0.2805 1.2068 1.6402
C -0.3107 0.3067 1.7357
H -2.0960 -1.3851 4.0667
C -1.6478 -1.1534 3.1112
C -1.2466 -1.7021 0.8029
N 1.8710 0.7334 -4.4224
H 2.2432 2.9087 -2.3197
C -0.4849 -0.5423 0.6357
N 2.3328 1.8906 -4.0903
C 1.3114 0.9858 -2.3729
H -1.3858 -2.3662 -0.0399
N 1.9891 2.0654 -2.8019
C -0.8867 0.0040 2.9593
H -0.0631 -1.0291 -1.4392
N 1.2313 0.1410 -3.3841
H -2.4130 -2.9066 2.1380
C 0.7827 0.8230 -1.0334
C -1.8255 -2.0063 2.0295
C 0.0913 -0.2710 -0.6796
H -0.7424 0.6694 3.7986
H 0.9695 1.6274 -0.3344

Vibrational wavenumbers, cm⁻¹: 16, 65, 79, 88, 201, 243, 302, 344, 407, 475, 502, 566, 588, 627, 697, 723, 733, 772, 794, 849, 860, 870, 931, 988, 999, 1010, 1010, 1017, 1050, 1070, 1081, 1102, 1122, 1175, 1202, 1228, 1236, 1280, 1325, 1342, 1362, 1379, 1446, 1486, 1533, 1580, 1628, 1650, 1698, 3167, 3179, 3179, 3186, 3194, 3202, 3212, 3670
Zero-point energy: 423 kJ/mol
Entropy at 298.15 K (vibrations below 60 cm^-1 counted as 60): 428.0 J/(mol K)
Rotational constants (GHz): 3.470, 0.312, 0.286

C[C@H](N)N=O, C2H6N2O:

11
C[C@H](N)N=O C2H6N2O
C -1.2019 0.3159 -0.3627
N 0.5693 -1.2110 0.3347
H -1.3939 1.2511 -0.8831
H -1.5498 0.4169 0.6660
N 0.9739 1.2503 0.1071
H 0.6318 -0.0940 -1.4084
O 1.6384 1.0848 1.0973
H 0.2459 -1.1432 1.2912
H -1.7583 -0.4848 -0.8415
H 1.5662 -1.3749 0.3771
C 0.2786 -0.0111 -0.3779

Vibrational wavenumbers, cm⁻¹: 87, 219, 259, 331, 375, 466, 691, 766, 871, 922, 1001, 1061, 1202, 1278, 1298, 1401, 1423, 1499, 1503, 1605, 1674, 3047, 3058, 3130, 3156, 3511, 3594
Zero-point energy: 236 kJ/mol
Entropy at 298.15 K (vibrations below 60 cm^-1 counted as 60): 317.2 J/(mol K)
Rotational constants (GHz): 8.002, 4.562, 3.323